# Calculated enthalpies of homolysis (gas phase, 298.15 K, ±3 kJ/mol)

## CN(C)c1cccc2ccc([N+](=O)[O-])cc12

bond: radicals formed, enthalpy of homolysis (kJ/mol)
C-N: [CH3] (methyl radical) + C[N]c1cccc2ccc([N+](=O)[O-])cc12, 279
C-N: C[N]C + O=[N+]([O-])c1ccc2ccc[c]c2c1, 397
C-H: [CH2]N(C)c1cccc2ccc([N+](=O)[O-])cc12 + [H] (hydrogen atom), 386
C-H: CN(C)c1[c]ccc2ccc([N+](=O)[O-])cc12 + [H] (hydrogen atom), 471
C-H: CN(C)c1c[c]cc2ccc([N+](=O)[O-])cc12 + [H] (hydrogen atom), 470
C-H: CN(C)c1cc[c]c2ccc([N+](=O)[O-])cc12 + [H] (hydrogen atom), 477
C-H: CN(C)c1cccc2[c]cc([N+](=O)[O-])cc12 + [H] (hydrogen atom), 475
C-H: CN(C)c1cccc2c[c]c([N+](=O)[O-])cc12 + [H] (hydrogen atom), 483
C-H: CN(C)c1cccc2ccc([N+](=O)[O-])[c]c12 + [H] (hydrogen atom), 479
C-N: CN(C)c1cccc2cc[c]cc12 + O=[N+][O-], 311

## O=[N+]([O-])Oc1ccccn1 (2-nitrooxypyridine)

C-O: [O][N+](=O)[O-] + [c]1ccccn1, 383
C-H: O=[N+]([O-])Oc1[c]cccn1 + [H] (hydrogen atom), 481
C-H: O=[N+]([O-])Oc1c[c]ccn1 + [H] (hydrogen atom), 473
C-H: O=[N+]([O-])Oc1cc[c]cn1 + [H] (hydrogen atom), 479
C-H: O=[N+]([O-])Oc1ccc[c]n1 + [H] (hydrogen atom), 455
N-O: O=[N+][O-] + [O]c1ccccn1, 89

## O=C(Nc1cscc1OC(F)(F)F)c1ccccc1

C-N: O=[C]c1ccccc1 + [NH]c1cscc1OC(F)(F)F, 350
C-N: [NH]C(=O)c1ccccc1 + FC(F)(F)Oc1[c]csc1, 477
C-O: O=C(Nc1[c]csc1)c1ccccc1 + [O]C(F)(F)F, 469
C-O: [O]c1cscc1NC(=O)c1ccccc1 + F[C](F)F, 302
C-F: O=C(Nc1cscc1O[C](F)F)c1ccccc1 + [F] (fluorine atom), 534
C-C: O=[C]Nc1cscc1OC(F)(F)F + [c]1ccccc1 (phenyl radical), 430
N-H: O=C([N]c1cscc1OC(F)(F)F)c1ccccc1 + [H] (hydrogen atom), 401
C-H: O=C(Nc1[c]scc1OC(F)(F)F)c1ccccc1 + [H] (hydrogen atom), 497
C-H: O=C(Nc1cs[c]c1OC(F)(F)F)c1ccccc1 + [H] (hydrogen atom), 502
C-H: O=C(Nc1cscc1OC(F)(F)F)c1[c]cccc1 + [H] (hydrogen atom), 481
C-H: O=C(Nc1cscc1OC(F)(F)F)c1c[c]ccc1 + [H] (hydrogen atom), 472
C-H: O=C(Nc1cscc1OC(F)(F)F)c1cc[c]cc1 + [H] (hydrogen atom), 473